Calculated conformers (gas phase, atoms numbered as in the SMILES, hydrogens last, ±0.004 eV)

CN[C@@H]1C[C@@H](/C(Cc2csc(C(C)=O)n2)=N/O)SCC[C@@H]1Cl:

conformer: shape | relative energy (eV)
1: C1-N2-C3-C4 -157°; C4-C5-C6-C7 -158°; C5-C6-C7-C8 82°; C6-C7-C8-C9 104°; S10-C11-C12-C13 178° | 0.000
2: C1-N2-C3-C4 -158°; C4-C5-C6-C7 -157°; C5-C6-C7-C8 87°; C6-C7-C8-C9 106°; S10-C11-C12-C13 178° | 0.003
3: C1-N2-C3-C4 -68°; C4-C5-C6-C7 -166°; C5-C6-C7-C8 92°; C6-C7-C8-C9 109°; S10-C11-C12-C13 -180° | 0.075
4: C1-N2-C3-C4 -70°; C4-C5-C6-C7 -156°; C5-C6-C7-C8 85°; C6-C7-C8-C9 34°; S10-C11-C12-C13 180° | 0.113
5: C1-N2-C3-C4 61°; C4-C5-C6-C7 71°; C5-C6-C7-C8 93°; C6-C7-C8-C9 50°; S10-C11-C12-C13 -180° | 0.150

CN[C@@H]1C[C@@H](/C(Cc2csc(C(C)=O)n2)=N/O)SCC[C@H]1Cl:

1: C1-N2-C3-C4 -168°; C4-C5-C6-C7 -159°; C5-C6-C7-C8 84°; C6-C7-C8-C9 103°; S10-C11-C12-C13 -178° | 0.000
2: C1-N2-C3-C4 -66°; C4-C5-C6-C7 -157°; C5-C6-C7-C8 87°; C6-C7-C8-C9 105°; S10-C11-C12-C13 -178° | 0.007
3: C1-N2-C3-C4 -68°; C4-C5-C6-C7 -157°; C5-C6-C7-C8 89°; C6-C7-C8-C9 107°; S10-C11-C12-C13 -178° | 0.008
4: C1-N2-C3-C4 -167°; C4-C5-C6-C7 39°; C5-C6-C7-C8 65°; C6-C7-C8-C9 61°; S10-C11-C12-C13 -179° | 0.023
5: C1-N2-C3-C4 -66°; C4-C5-C6-C7 75°; C5-C6-C7-C8 -44°; C6-C7-C8-C9 106°; S10-C11-C12-C13 -179° | 0.081

CN[C@@H]1C[C@@H](/C(Cc2csc(C(C)=O)n2)=N\O)SCC[C@@H]1Cl:

1: C1-N2-C3-C4 -64°; C4-C5-C6-C7 41°; C5-C6-C7-C8 59°; C6-C7-C8-C9 74°; S10-C11-C12-C13 -177° | 0.000
2: C1-N2-C3-C4 -157°; C4-C5-C6-C7 89°; C5-C6-C7-C8 -69°; C6-C7-C8-C9 -76°; S10-C11-C12-C13 178° | 0.079
3: C1-N2-C3-C4 -159°; C4-C5-C6-C7 28°; C5-C6-C7-C8 65°; C6-C7-C8-C9 57°; S10-C11-C12-C13 180° | 0.090
4: C1-N2-C3-C4 -162°; C4-C5-C6-C7 41°; C5-C6-C7-C8 59°; C6-C7-C8-C9 77°; S10-C11-C12-C13 -175° | 0.125
5: C1-N2-C3-C4 -132°; C4-C5-C6-C7 86°; C5-C6-C7-C8 -58°; C6-C7-C8-C9 111°; S10-C11-C12-C13 178°; hydrogen bond N2-H···O17 2.25 Å | 0.207